# Conformers of CN(C)[C@@H]1CCC[C@@H]2CC[C@H]2C[C@H]1CCO, calculated (gas phase, atoms numbered as in the SMILES, hydrogens last, ±0.1 kcal/mol)

{"conformer": "1", "shape": "C1-N2-C4-C5 60°; C12-C13-C14-C15 60°; C13-C14-C15-O16 62°; C14-C15-O16-H43 14°; hydrogen bond O16-H···N2 1.87 Å", "relative_energy_kcal_per_mol": 0.00}
{"conformer": "2", "shape": "C1-N2-C4-C5 -155°; C12-C13-C14-C15 -156°; C13-C14-C15-O16 -64°; C14-C15-O16-H43 -9°; hydrogen bond O16-H···N2 1.83 Å", "relative_energy_kcal_per_mol": 3.41}
{"conformer": "3", "shape": "C1-N2-C4-C5 -67°; C12-C13-C14-C15 67°; C13-C14-C15-O16 -180°; C14-C15-O16-H43 -178°", "relative_energy_kcal_per_mol": 4.37}
{"conformer": "4", "shape": "C1-N2-C4-C5 59°; C12-C13-C14-C15 70°; C13-C14-C15-O16 -76°; C14-C15-O16-H43 -176°", "relative_energy_kcal_per_mol": 4.82}